Reaction enthalpies from bond strengths (calculated, gas phase, 298.15 K, bond dissociation enthalpies in kJ/mol, from a machine-learned potential, ±2 kJ/mol):

NNC1(N)NCCO1 + methane, C -> CNN + NC1NCCO1: ΔH 71.5 kJ/mol
  broken: N-C in NNC1(N)NCCO1 296.1, C-H in methane, C 438.0
  formed: N-C in CNN 275.2, C-H in NC1NCCO1 387.4